Bond dissociation enthalpy by substituent (computed, isolated molecules, 298.15 K, machine-learned potential, ±0.5 kcal/mol)

substituent	molecule	product	bond dissociation enthalpy (kcal/mol)
fluoromethyl	CS(=O)(=O)CSSCCF	CS(=O)(=O)C[S] + FCC[S]	65.5
isopropyl	CC(C)CSSCS(C)(=O)=O	CC(C)C[S] + CS(=O)(=O)C[S]	67.7
chloro	CS(=O)(=O)CSSCCl	CS(=O)(=O)C[S] + [S]CCl	67.8
dimethylphosphino	CP(C)CSSCS(C)(=O)=O	CP(C)C[S] + CS(=O)(=O)C[S]	67.3
4-chlorophenyl	CS(=O)(=O)CSSCc1ccc(Cl)cc1	CS(=O)(=O)C[S] + [S]Cc1ccc(Cl)cc1	70.4
H	CSSCS(C)(=O)=O	C[S] + CS(=O)(=O)C[S]	66.2
tert-butyl	CC(C)(C)CSSCS(C)(=O)=O	CC(C)(C)C[S] + CS(=O)(=O)C[S]	66.5
4-nitrophenyl	CS(=O)(=O)CSSCc1ccc([N+](=O)[O-])cc1	CS(=O)(=O)C[S] + O=[N+]([O-])c1ccc(C[S])cc1	70.4
acetyl	CC(=O)CSSCS(C)(=O)=O	CC(=O)C[S] + CS(=O)(=O)C[S]	69.0
propynyl	CC#CCSSCS(C)(=O)=O	CC#CC[S] + CS(=O)(=O)C[S]	68.9

substituent	molecule	product	bond dissociation enthalpy (kcal/mol)
methoxycarbonyl	COC(=O)c1cccnc1C(=O)OC	COC(=O)c1[c]ccnc1C(=O)OC + [H]	113.3
carboxy	COC(=O)c1cccnc1C(=O)O	COC(=O)c1[c]ccnc1C(=O)O + [H]	113.8
nitro	COC(=O)c1cccnc1[N+](=O)[O-]	COC(=O)c1[c]ccnc1[N+](=O)[O-] + [H]	115.1
methyl	COC(=O)c1cccnc1C	COC(=O)c1[c]ccnc1C + [H]	112.7
methylperoxy	COOc1ncccc1C(=O)OC	COOc1ncc[c]c1C(=O)OC + [H]	113.9
vinyl	C=Cc1ncccc1C(=O)OC	C=Cc1ncc[c]c1C(=O)OC + [H]	112.6
peroxycarboxy	COC(=O)c1cccnc1C(=O)OO	COC(=O)c1[c]ccnc1C(=O)OO + [H]	114.2
H	COC(=O)c1cccnc1 (3-methoxycarbonylpyridine)	COC(=O)c1[c]ccnc1 + [H]	113.4
amino	COC(=O)c1cccnc1N	COC(=O)c1[c]ccnc1N + [H]	112.9
dimethylamino	COC(=O)c1cccnc1N(C)C	COC(=O)c1[c]ccnc1N(C)C + [H]	112.2
methylsulfonyl	COC(=O)c1cccnc1S(C)(=O)=O	COC(=O)c1[c]ccnc1S(C)(=O)=O + [H]	114.2
tert-butyl	COC(=O)c1cccnc1C(C)(C)C	COC(=O)c1[c]ccnc1C(C)(C)C + [H]	112.3
azido	COC(=O)c1cccnc1N=[N+]=[N-]	COC(=O)c1[c]ccnc1N=[N+]=[N-] + [H]	114.0

substituent	molecule	product	bond dissociation enthalpy (kcal/mol)
ethynyl	C#CCC(N)CS(C)(=O)=O	C#CCC(N)[CH]S(C)(=O)=O + [H]	102.3
methylsulfonyl	CS(=O)(=O)CC(N)CS(C)(=O)=O	CS(=O)(=O)[CH]C(N)CS(C)(=O)=O + [H]	101.6
nitro	CS(=O)(=O)CC(N)C[N+](=O)[O-]	CS(=O)(=O)[CH]C(N)C[N+](=O)[O-] + [H]	100.0
hydroxy	CS(=O)(=O)CC(N)CO	CS(=O)(=O)[CH]C(N)CO + [H]	100.3
isopropyl	CC(C)CC(N)CS(C)(=O)=O	CC(C)CC(N)[CH]S(C)(=O)=O + [H]	99.6
cyclopropyl	CS(=O)(=O)CC(N)CC1CC1	CS(=O)(=O)[CH]C(N)CC1CC1 + [H]	99.9
carbamoyl	CS(=O)(=O)CC(N)CC(N)=O	CS(=O)(=O)[CH]C(N)CC(N)=O + [H]	101.2
methyl	CCC(N)CS(C)(=O)=O	CCC(N)[CH]S(C)(=O)=O + [H]	100.3
dimethylamino	CN(C)CC(N)CS(C)(=O)=O	CN(C)CC(N)[CH]S(C)(=O)=O + [H]	100.1
trifluoromethyl	CS(=O)(=O)CC(N)CC(F)(F)F	CS(=O)(=O)[CH]C(N)CC(F)(F)F + [H]	101.6
H	CC(N)CS(C)(=O)=O	CC(N)[CH]S(C)(=O)=O + [H]	100.4
hydroxymethyl	CS(=O)(=O)CC(N)CCO	CS(=O)(=O)[CH]C(N)CCO + [H]	100.8
methylthio	CSCC(N)CS(C)(=O)=O	CSCC(N)[CH]S(C)(=O)=O + [H]	100.7
cyano	CS(=O)(=O)CC(N)CC#N	CS(=O)(=O)[CH]C(N)CC#N + [H]	100.7
methoxy	COCC(N)CS(C)(=O)=O	COCC(N)[CH]S(C)(=O)=O + [H]	99.8
ethyl	CCCC(N)CS(C)(=O)=O	CCCC(N)[CH]S(C)(=O)=O + [H]	101.4
bromo	CS(=O)(=O)CC(N)CBr	CS(=O)(=O)[CH]C(N)CBr + [H]	100.9
phenyl	CS(=O)(=O)CC(N)Cc1ccccc1	CS(=O)(=O)[CH]C(N)Cc1ccccc1 + [H]	101.0
aminomethyl	CS(=O)(=O)CC(N)CCN	CS(=O)(=O)[CH]C(N)CCN + [H]	100.3
amino	CS(=O)(=O)CC(N)CN	CS(=O)(=O)[CH]C(N)CN + [H]	101.6
chloro	CS(=O)(=O)CC(N)CCl	CS(=O)(=O)[CH]C(N)CCl + [H]	100.4
acetyl	CC(=O)CC(N)CS(C)(=O)=O	CC(=O)CC(N)[CH]S(C)(=O)=O + [H]	100.3
fluoro	CS(=O)(=O)CC(N)CF	CS(=O)(=O)[CH]C(N)CF + [H]	100.2
acetamido	CC(=O)NCC(N)CS(C)(=O)=O	CC(=O)NCC(N)[CH]S(C)(=O)=O + [H]	100.8
formyl	CS(=O)(=O)CC(N)CC=O	CS(=O)(=O)[CH]C(N)CC=O + [H]	101.1
benzyl	CS(=O)(=O)CC(N)CCc1ccccc1	CS(=O)(=O)[CH]C(N)CCc1ccccc1 + [H]	99.9
tert-butyl	CC(C)(C)CC(N)CS(C)(=O)=O	CC(C)(C)CC(N)[CH]S(C)(=O)=O + [H]	100.0
vinyl	C=CCC(N)CS(C)(=O)=O	C=CCC(N)[CH]S(C)(=O)=O + [H]	101.1
methoxycarbonyl	COC(=O)CC(N)CS(C)(=O)=O	COC(=O)CC(N)[CH]S(C)(=O)=O + [H]	99.9
acetoxy	CC(=O)OCC(N)CS(C)(=O)=O	CC(=O)OCC(N)[CH]S(C)(=O)=O + [H]	100.8
carboxy	CS(=O)(=O)CC(N)CC(=O)O	CS(=O)(=O)[CH]C(N)CC(=O)O + [H]	102.8
mercapto	CS(=O)(=O)CC(N)CS	CS(=O)(=O)[CH]C(N)CS + [H]	101.3